Reaction thermochemistry, calculated (isolated molecules, 298.15 K, machine-learned potential, ±0.9 kcal/mol)

reaction,type,reaction enthalpy (kcal/mol)
Nc1ccc(C(=S)Cc2ccco2)cc1 + O[N+](=O)[O-] (nitric acid) → Nc1ccc(C(=S)Cc2ccco2)cc1[N+](=O)[O-] + O (water),nitration of the aromatic ring with nitric acid,-32.0
Nc1ccc(C(=S)Cc2ccco2)cc1 + ClCl (chlorine) → Nc1ccc(C(=S)Cc2cc(Cl)co2)cc1 + Cl (hydrogen chloride),chlorination of the aromatic ring,-26.2
Nc1ccc(C(=S)Cc2ccco2)cc1 + C (methane) → CC(=S)c1ccc(N)cc1 + Cc1ccco1 (2-methylfuran),exchange of groups with methane,1.2
Nc1ccc(C(=S)Cc2ccco2)cc1 + ClCl (chlorine) → Nc1ccc(C(=S)C(Cl)c2ccco2)cc1 + Cl (hydrogen chloride),chlorination of a saturated carbon,-24.9
Nc1ccc(C(=S)Cc2ccco2)cc1 + ClCl (chlorine) → Nc1ccc(C(=S)Cc2ccco2)c(Cl)c1 + Cl (hydrogen chloride),chlorination of the aromatic ring,-25.6
Nc1ccc(C(=S)Cc2ccco2)cc1 + O[N+](=O)[O-] (nitric acid) → Nc1ccc(C(=S)Cc2ccco2)c([N+](=O)[O-])c1 + O (water),nitration of the aromatic ring with nitric acid,-24.7
Nc1ccc(C(=S)Cc2ccco2)cc1 + C (methane) → CCc1ccco1 (2-ethylfuran) + Nc1ccc(C=S)cc1,exchange of groups with methane,4.5